Conformers of C=C[C@@H](CC(C)=O)OC/C=C\OC, computed (isolated molecules, atoms numbered as in the SMILES, hydrogens last, ±0.004 eV):

conformer: shape | relative energy (eV)
1: C1-C2-C3-C4 118°; C2-C3-C4-C5 -178°; C3-C4-C5-C6 -109°; C2-C3-O8-C9 74°; C3-O8-C9-C10 -178° | 0.000
2: C1-C2-C3-C4 118°; C2-C3-C4-C5 -178°; C3-C4-C5-C6 -108°; C2-C3-O8-C9 74°; C3-O8-C9-C10 -176° | 0.001
3: C1-C2-C3-C4 119°; C2-C3-C4-C5 -179°; C3-C4-C5-C6 -112°; C2-C3-O8-C9 73°; C3-O8-C9-C10 178° | 0.001
4: C1-C2-C3-C4 -110°; C2-C3-C4-C5 -175°; C3-C4-C5-C6 -116°; C2-C3-O8-C9 83°; C3-O8-C9-C10 -176° | 0.004
5: C1-C2-C3-C4 119°; C2-C3-C4-C5 -177°; C3-C4-C5-C6 -114°; C2-C3-O8-C9 81°; C3-O8-C9-C10 83° | 0.019